## Enthalpies of isomers, computed (isolated molecules, 298.15 K)

### C10H19N3O2 (±3 kJ/mol)

| isomer | relative enthalpy (kJ/mol) |
| --- | --- |
| C[C@@]12NCCC[C@@H]1C[C@H](C(=O)O)NCN2 | 16 |
| CN(NC1(C=O)CCCCCC1)C(N)=O | 88 |
| COC(=O)[C@@]12CNCC[C@H]1NCCCN2 | 92 |
| C=C(CN)[C@@H]1CCO[C@](N)(C/C=N/O)C1 | 259 |
| N[C@@H]1C[C@@]2(NO)CCNC[C@@H]2C[C@@H]1C=O | 200 |
| O=C[C@@H]1CN[C@@H]2CCCC[C@@H]2N[C@H]1NO | 242 |
| N[C@@H]1C[C@@H]2[C@@H](C(=O)O)CCNC[C@]2(N)C1 | 0 |
| CC[C@@H](CCO)N(C)c1conc1NC | 264 |

### C9H15O2P (±2 kJ/mol)

| isomer | relative enthalpy (kJ/mol) |
| --- | --- |
| CP(C)C1=CCC[C@@H]1CC(=O)O | 0 |
| C=CC[C@@H](O)/C=C/C(=O)P(C)C | 163 |
| C=C(C)CC(=O)C(=O)CP(C)C | 93 |
| CC(=O)OC1=CCC[C@@H]1P(C)C | 42 |

### C8H10BrNO2 (±2 kJ/mol)

| isomer | relative enthalpy (kJ/mol) |
| --- | --- |
| NC(=O)[C@@H](Br)CCc1ccco1 | 0 |
| CO/C(Cc1ccco1)=N/CBr | 127 |

### C10H14O3 (±2 kJ/mol)

| isomer | relative enthalpy (kJ/mol) |
| --- | --- |
| C=CC[C@@H]1CC[C@@H](C(=O)OC)C1=O | 25 |
| CC(=O)OCC(=O)/C=C/C1CCC1 | 97 |
| C=CCC(=O)CCC(=O)CC(C)=O | 49 |
| O=C(O)C[C@@H]1CCC=C[C@H]1[C@@H]1CO1 | 71 |
| C=CC/C=C/[C@@H](CC(=O)O)OC=C | 139 |
| COC(=O)C1=CCC[C@@H]1CC(C)=O | 0 |

### C13H20N2S (±1.1 kJ/mol)

| isomer | relative enthalpy (kJ/mol) |
| --- | --- |
| c1cn(CCC[C@@H]2CC[C@H]3CCS[C@H]23)cn1 | 40 |
| c1cn(CCC[C@@H]2CC[C@H]3CCS[C@@H]23)cn1 | 0 |
| c1cn(CCC[C@@H]2CC[C@@H]3CCS[C@@H]23)cn1 | 33 |
| c1cn(CCC[C@@H]2CC[C@@H]3CCS[C@H]23)cn1 | 7 |

### C10H13NO (±2 kJ/mol)

| isomer | relative enthalpy (kJ/mol) |
| --- | --- |
| CC(=O)c1ccc(C(C)C)nc1 | 1 |
| C#CC[C@@H]1C=CCC[C@H]1C(N)=O | 150 |
| CC(=O)c1cc(C(C)C)ccn1 | 0 |
| C=Cc1cccc(OCCN)c1 | 110 |
| C=CC[C@@H](/C=C/CC#N)OC=C | 249 |
| Nc1cccc(/C=C/CCO)c1 | 61 |
| CC(=O)[C@@H](CN)c1ccccc1 | 15 |
| CC(C)(C)c1ccc(C=O)nc1 | 28 |
| COC(=N)CCc1ccccc1 | 42 |
| NCc1cccc(CCC=O)c1 | 49 |
| C=CCN(C)/C=C/c1ccco1 | 216 |
| CC(=O)CNCc1ccccc1 | 46 |

### C3H9BO2 (±1.2 kJ/mol)

| isomer | relative enthalpy (kJ/mol) |
| --- | --- |
| CCCB(O)O | 0 |
| OCBCCO | 405 |

### C17H19F3O3 (±1.4 kJ/mol)

| isomer | relative enthalpy (kJ/mol) |
| --- | --- |
| O=C(O[C@@H]1CO[C@@H]2CCCC[C@H]2C1)c1ccccc1C(F)(F)F | 28 |
| O=C(O[C@@H]1CO[C@H]2CCCC[C@@H]2C1)c1ccccc1C(F)(F)F | 0 |
| O=C(O[C@@H]1CO[C@H]2CCCC[C@H]2C1)c1ccccc1C(F)(F)F | 11 |
| O=C(O[C@@H]1CO[C@@H]2CCCC[C@@H]2C1)c1ccccc1C(F)(F)F | 33 |